Conformers of Cc1c([N+](=O)[O-])cc2c(c1C(F)(F)F)CCC[C@@H]2C(F)F (calculated, gas phase, atoms numbered as in the SMILES, hydrogens last, from a machine-learned potential, ±0.1 kcal/mol)

conformer  shape                                                         energy above the lowest (kcal/mol)
1          C2-C3-N4-O5 140°; C9-C10-C11-F12 -149°; C17-C18-C19-F20 173°  0.00
2          C2-C3-N4-O5 39°; C9-C10-C11-F12 150°; C17-C18-C19-F20 -62°    0.04
3          C2-C3-N4-O5 140°; C9-C10-C11-F12 -124°; C17-C18-C19-F20 -61°  1.39